**Computed reaction enthalpies from bond strengths (isolated molecules, 298.15 K, bond dissociation enthalpies in kJ/mol, from a machine-learned potential, ±2 kJ/mol)**

N=C(O)Cc1ccc(F)cc1 + F → FCc1ccc(F)cc1 + N=CO
Broken: C-C in N=C(O)Cc1ccc(F)cc1 351.0, F-H in F 570.3
Formed: C-F in FCc1ccc(F)cc1 413.8, C-H in N=CO 427.9
ΔH = 921.3 - 841.7 = 79.6 kJ/mol